Tautomeric equilibria, calculated (gas phase, 298.15 K, from a machine-learned potential, ±2 kJ/mol)

{"tautomer_a": "CC(O)=NN1CCC(F)CC1", "tautomer_b": "CC(=O)NN1CCC(F)CC1", "delta_h_a_to_b_kj_per_mol": -15, "delta_g_a_to_b_kj_per_mol": -18}
{"tautomer_a": "C=C(O)NN1CCC(F)CC1", "tautomer_b": "CC(=O)NN1CCC(F)CC1", "delta_h_a_to_b_kj_per_mol": -85, "delta_g_a_to_b_kj_per_mol": -90}
{"tautomer_a": "SC(CCc1ccccc1)=C1CC1", "tautomer_b": "S=C(CCc1ccccc1)C1CC1", "delta_h_a_to_b_kj_per_mol": -51, "delta_g_a_to_b_kj_per_mol": -49}
{"tautomer_a": "SC(=CCc1ccccc1)C1CC1", "tautomer_b": "S=C(CCc1ccccc1)C1CC1", "delta_h_a_to_b_kj_per_mol": -17, "delta_g_a_to_b_kj_per_mol": -14}
{"tautomer_a": "O=C1C=CC=C(C(O)=CCl)C1", "tautomer_b": "O=C(CCl)c1cccc(O)c1", "delta_h_a_to_b_kj_per_mol": -93, "delta_g_a_to_b_kj_per_mol": -91}
{"tautomer_a": "OC(=CCl)c1cccc(O)c1", "tautomer_b": "O=C(CCl)c1cccc(O)c1", "delta_h_a_to_b_kj_per_mol": -27, "delta_g_a_to_b_kj_per_mol": -28}
{"tautomer_a": "O=C1C=CC=C(C(=O)CCl)C1", "tautomer_b": "O=C(CCl)c1cccc(O)c1", "delta_h_a_to_b_kj_per_mol": -75, "delta_g_a_to_b_kj_per_mol": -71}
{"tautomer_a": "Brc1cc(Cc2ccccc2)[nH]n1", "tautomer_b": "Brc1cc(Cc2ccccc2)n[nH]1", "delta_h_a_to_b_kj_per_mol": 5, "delta_g_a_to_b_kj_per_mol": 5}
{"tautomer_a": "O=NOC1CC(=CO)CO1", "tautomer_b": "O=CC1COC(ON=O)C1", "delta_h_a_to_b_kj_per_mol": -36, "delta_g_a_to_b_kj_per_mol": -36}
{"tautomer_a": "OC1=CC(Br)CC=C1", "tautomer_b": "O=C1C=CCC(Br)C1", "delta_h_a_to_b_kj_per_mol": -40, "delta_g_a_to_b_kj_per_mol": -40}
{"tautomer_a": "OC1=CC=CC(Br)C1", "tautomer_b": "O=C1C=CCC(Br)C1", "delta_h_a_to_b_kj_per_mol": -37, "delta_g_a_to_b_kj_per_mol": -37}
{"tautomer_a": "O=C1CC=CC(Br)C1", "tautomer_b": "O=C1C=CCC(Br)C1", "delta_h_a_to_b_kj_per_mol": -14, "delta_g_a_to_b_kj_per_mol": -13}
{"tautomer_a": "OC1=CC(Br)C=CC1", "tautomer_b": "O=C1C=CCC(Br)C1", "delta_h_a_to_b_kj_per_mol": -39, "delta_g_a_to_b_kj_per_mol": -38}